**Tautomeric equilibria (calculated, isolated molecules, 298.15 K, ±0.4 kcal/mol)**

{"tautomer_a": "CC(C)(C)CC=Cc1cccc(O)c1", "tautomer_b": "CC(C)(C)CC=CC1=CC=CC(=O)C1", "delta_h_a_to_b_kcal_per_mol": 14.5, "delta_g_a_to_b_kcal_per_mol": 14.1, "b_at_equilibrium": "<1"}
{"tautomer_a": "CN(C)c1ccnc(S)n1", "tautomer_b": "CN(C)c1ccnc(=S)[nH]1", "delta_h_a_to_b_kcal_per_mol": 10.7, "delta_g_a_to_b_kcal_per_mol": 11.0, "b_at_equilibrium": "<1"}
{"tautomer_a": "CN(C)c1ccnc(S)n1", "tautomer_b": "CN(C)c1cc[nH]c(=S)n1", "delta_h_a_to_b_kcal_per_mol": 3.7, "delta_g_a_to_b_kcal_per_mol": 3.7, "b_at_equilibrium": "<1"}
{"tautomer_a": "C#Cc1cccc(C(=O)OCC(=O)O)c1", "tautomer_b": "C#Cc1cccc(C(=O)OC=C(O)O)c1", "delta_h_a_to_b_kcal_per_mol": 24.4, "delta_g_a_to_b_kcal_per_mol": 24.7, "b_at_equilibrium": "<1"}
{"tautomer_a": "CC(C)c1cc(F)[nH]n1", "tautomer_b": "CC(C)c1cc(F)n[nH]1", "delta_h_a_to_b_kcal_per_mol": -3.1, "delta_g_a_to_b_kcal_per_mol": -3.0, "b_at_equilibrium": ">99"}
{"tautomer_a": "CC(=O)c1nsc(S)n1", "tautomer_b": "CC(=O)c1nsc(=S)[nH]1", "delta_h_a_to_b_kcal_per_mol": -5.9, "delta_g_a_to_b_kcal_per_mol": -5.6, "b_at_equilibrium": ">99"}
{"tautomer_a": "CC(=O)c1nsc(S)n1", "tautomer_b": "C=C(O)c1nsc(=S)[nH]1", "delta_h_a_to_b_kcal_per_mol": 4.4, "delta_g_a_to_b_kcal_per_mol": 5.6, "b_at_equilibrium": "<1"}
{"tautomer_a": "CC(=O)c1nsc(S)n1", "tautomer_b": "C=C(O)c1nc(=S)s[nH]1", "delta_h_a_to_b_kcal_per_mol": 16.6, "delta_g_a_to_b_kcal_per_mol": 17.4, "b_at_equilibrium": "<1"}
{"tautomer_a": "CC(=O)c1nsc(S)n1", "tautomer_b": "C=C(O)c1nsc(S)n1", "delta_h_a_to_b_kcal_per_mol": 5.8, "delta_g_a_to_b_kcal_per_mol": 6.6, "b_at_equilibrium": "<1"}
{"tautomer_a": "CC(=O)OC1CCC(S(C)=O)C1", "tautomer_b": "C=C(O)OC1CCC(S(C)=O)C1", "delta_h_a_to_b_kcal_per_mol": 26.7, "delta_g_a_to_b_kcal_per_mol": 26.4, "b_at_equilibrium": "<1"}
{"tautomer_a": "O=C(O)C(Cl)CO", "tautomer_b": "OCC(Cl)=C(O)O", "delta_h_a_to_b_kcal_per_mol": 22.6, "delta_g_a_to_b_kcal_per_mol": 22.2, "b_at_equilibrium": "<1"}
{"tautomer_a": "COc1ccnc(OC(C)=O)n1", "tautomer_b": "C=C(O)Oc1nccc(OC)n1", "delta_h_a_to_b_kcal_per_mol": 20.2, "delta_g_a_to_b_kcal_per_mol": 21.3, "b_at_equilibrium": "<1"}